**Proton affinities, computed (isolated molecules, 298.15 K, ±0.02 eV)**

N#Cc1cscc1N:

ion formed: atom, proton affinity (eV)
N#Cc1cscc1[NH3+]: N, 8.691
[NH+]#Cc1cscc1N: N, 8.464

NC(=O)c1ccsc1:

NC(=[OH+])c1ccsc1: O, 9.206